## Reaction thermochemistry, calculated (gas phase, 298.15 K, from a machine-learned potential, ±0.8 kcal/mol)

reaction	heat of reaction (kcal/mol)	ΔG (kcal/mol)
COC(=O)c1ccnc(CN)c1 + chlorine, ClCl ⇌ COC(=O)c1ccnc(CN)c1Cl + hydrogen chloride, Cl	-23.7	-23.4
NCC1CCC(N)CC1C(F)(F)F + methane, C ⇌ CC1CC(N)CCC1CN + fluoroform, FC(F)F	9.9	7.7
c1ccc(OC2COOC2)cc1 + chlorine, ClCl ⇌ ClC1(Oc2ccccc2)COOC1 + hydrogen chloride, Cl	-28.8	-27.8
CCCC(Br)C[N+](=O)[O-] + chlorine, ClCl ⇌ CCCC(Br)C(Cl)[N+](=O)[O-] + hydrogen chloride, Cl	-23.8	-22.7
CC(C)(C)c1ccccc1C(=O)Cl + nitric acid, O[N+](=O)[O-] ⇌ CC(C)(C)c1ccc([N+](=O)[O-])cc1C(=O)Cl + water, O	-29.1	-27.7
C=CC=C(C(=O)CO)c1ccc([N+](=O)[O-])cc1 + hydrogen bromide, Br ⇌ O=C(CO)C(=CCCBr)c1ccc([N+](=O)[O-])cc1	-11.3	-0.2